## Tautomers (computed, gas phase, 298.15 K, ±0.4 kcal/mol)

{"tautomer_a": "CP(C)C(=O)C(O)CO", "tautomer_b": "CP(C)C(O)C(O)C=O", "delta_h_a_to_b_kcal_per_mol": 2.7, "delta_g_a_to_b_kcal_per_mol": 3.2}
{"tautomer_a": "CP(C)C(O)C(=O)CO", "tautomer_b": "CP(C)C(O)C(O)C=O", "delta_h_a_to_b_kcal_per_mol": 4.9, "delta_g_a_to_b_kcal_per_mol": 5.3}
{"tautomer_a": "CP(C)C(O)C(O)=CO", "tautomer_b": "CP(C)C(O)C(O)C=O", "delta_h_a_to_b_kcal_per_mol": -6.0, "delta_g_a_to_b_kcal_per_mol": -6.1}
{"tautomer_a": "CP(C)C(O)=C(O)CO", "tautomer_b": "CP(C)C(O)C(O)C=O", "delta_h_a_to_b_kcal_per_mol": -3.1, "delta_g_a_to_b_kcal_per_mol": -2.8}
{"tautomer_a": "CSC(O)=C(O)CO", "tautomer_b": "CSC(O)C(O)C=O", "delta_h_a_to_b_kcal_per_mol": -5.7, "delta_g_a_to_b_kcal_per_mol": -5.3}
{"tautomer_a": "CSC(O)C(=O)CO", "tautomer_b": "CSC(O)C(O)C=O", "delta_h_a_to_b_kcal_per_mol": 3.3, "delta_g_a_to_b_kcal_per_mol": 3.1}
{"tautomer_a": "CSC(=O)C(O)CO", "tautomer_b": "CSC(O)C(O)C=O", "delta_h_a_to_b_kcal_per_mol": 10.9, "delta_g_a_to_b_kcal_per_mol": 10.8}
{"tautomer_a": "CSC(O)C(O)=CO", "tautomer_b": "CSC(O)C(O)C=O", "delta_h_a_to_b_kcal_per_mol": -4.9, "delta_g_a_to_b_kcal_per_mol": -4.9}
{"tautomer_a": "NC(O)C(=O)C(O)C=O", "tautomer_b": "NC(=O)C(O)C(O)C=O", "delta_h_a_to_b_kcal_per_mol": -19.5, "delta_g_a_to_b_kcal_per_mol": -18.7}
{"tautomer_a": "NC(=O)C(O)C(=O)CO", "tautomer_b": "NC(=O)C(O)C(O)C=O", "delta_h_a_to_b_kcal_per_mol": 3.4, "delta_g_a_to_b_kcal_per_mol": 3.2}
{"tautomer_a": "NC(=O)C(O)=C(O)CO", "tautomer_b": "NC(=O)C(O)C(O)C=O", "delta_h_a_to_b_kcal_per_mol": -1.9, "delta_g_a_to_b_kcal_per_mol": -1.9}
{"tautomer_a": "N=C(O)C(=O)C(O)CO", "tautomer_b": "NC(=O)C(O)C(O)C=O", "delta_h_a_to_b_kcal_per_mol": -14.8, "delta_g_a_to_b_kcal_per_mol": -15.1}
{"tautomer_a": "NCC(=O)C(O)CO", "tautomer_b": "NCC(O)C(O)C=O", "delta_h_a_to_b_kcal_per_mol": 2.1, "delta_g_a_to_b_kcal_per_mol": 2.7}
{"tautomer_a": "N=CC(O)C(O)CO", "tautomer_b": "NCC(O)C(O)C=O", "delta_h_a_to_b_kcal_per_mol": -5.1, "delta_g_a_to_b_kcal_per_mol": -5.2}
{"tautomer_a": "NCC(O)C(O)=CO", "tautomer_b": "NCC(O)C(O)C=O", "delta_h_a_to_b_kcal_per_mol": -7.3, "delta_g_a_to_b_kcal_per_mol": -7.5}
{"tautomer_a": "NCC(O)=C(O)CO", "tautomer_b": "NCC(O)C(O)C=O", "delta_h_a_to_b_kcal_per_mol": -6.7, "delta_g_a_to_b_kcal_per_mol": -6.3}
{"tautomer_a": "O=C(CO)C(O)B(O)O", "tautomer_b": "O=CC(O)C(O)B(O)O", "delta_h_a_to_b_kcal_per_mol": 4.3, "delta_g_a_to_b_kcal_per_mol": 4.5}
{"tautomer_a": "O=C(B(O)O)C(O)CO", "tautomer_b": "O=CC(O)C(O)B(O)O", "delta_h_a_to_b_kcal_per_mol": -0.8, "delta_g_a_to_b_kcal_per_mol": -0.7}
{"tautomer_a": "OCC(O)=C(O)B(O)O", "tautomer_b": "O=CC(O)C(O)B(O)O", "delta_h_a_to_b_kcal_per_mol": -0.2, "delta_g_a_to_b_kcal_per_mol": -0.5}
{"tautomer_a": "OC=C(O)C(O)B(O)O", "tautomer_b": "O=CC(O)C(O)B(O)O", "delta_h_a_to_b_kcal_per_mol": -7.8, "delta_g_a_to_b_kcal_per_mol": -7.4}
{"tautomer_a": "O=CC(=O)C(O)CO", "tautomer_b": "O=CC(O)C(O)C=O", "delta_h_a_to_b_kcal_per_mol": -3.9, "delta_g_a_to_b_kcal_per_mol": -3.3}
{"tautomer_a": "O=CC(O)C(=O)CO", "tautomer_b": "O=CC(O)C(O)C=O", "delta_h_a_to_b_kcal_per_mol": 1.8, "delta_g_a_to_b_kcal_per_mol": 2.0}
{"tautomer_a": "OC=C(O)C(O)=CO", "tautomer_b": "O=CC(O)C(O)C=O", "delta_h_a_to_b_kcal_per_mol": -11.1, "delta_g_a_to_b_kcal_per_mol": -11.4}
{"tautomer_a": "O=CC(O)C(O)=CO", "tautomer_b": "O=CC(O)C(O)C=O", "delta_h_a_to_b_kcal_per_mol": -5.0, "delta_g_a_to_b_kcal_per_mol": -4.9}